## Bond lengths and angles of F/N=C\C=C\[C@@H]1CO1, computed (gas phase, atoms numbered as in the SMILES, hydrogens last)

bond	length (Å)
F1-N2	1.412
N2=C3	1.280
C3-C4	1.449
C4=C5	1.340
C5-C6	1.468
C6-C7	1.467
C7-O8	1.423
O8-C6	1.434

angle	value (degrees)
F1-N2-C3	109.3
N2-C3-C4	128.4
C3-C4-C5	120.7
C4-C5-C6	123.3
C5-C6-C7	120.6
C5-C6-O8	115.4
C7-C6-O8	58.8
C6-C7-O8	59.5
C7-O8-C6	61.8